**Enthalpies of homolysis, computed (isolated molecules, 298.15 K, some bonds left out, ±2 kJ/mol)**

CCN1CCC(Br)C1:

bond: radicals formed, enthalpy of homolysis (kJ/mol)
C-C: [CH3] + [CH2]N1CCC(Br)C1, 344
C-N: [CH2]C + BrC1CC[N]C1, 323
C-Br: CCN1C[CH]CC1 + [Br], 288
C-H: [CH2]CN1CCC(Br)C1 + [H], 425
C-H: C[CH]N1CCC(Br)C1 + [H], 387
C-H: CCN1[CH]CC(Br)C1 + [H], 382
C-H: CCN1C[CH]C(Br)C1 + [H], 405
C-H: CCN1CC[C](Br)C1 + [H], 403

CCN1CCC(C#N)C1:

C-C: [CH3] + [CH2]N1CCC(C#N)C1, 346
C-N: [CH2]C + N#CC1CC[N]C1, 328
C-C: CCN1C[CH]CC1 + [C]#N, 495
C-H: [CH2]CN1CCC(C#N)C1 + [H], 425
C-H: C[CH]N1CCC(C#N)C1 + [H], 389
C-H: CCN1[CH]CC(C#N)C1 + [H], 382
C-H: CCN1C[CH]C(C#N)C1 + [H], 413
C-H: CCN1CC[C](C#N)C1 + [H], 373
C-H: CCN1[CH]C(C#N)CC1 + [H], 382